**Reaction energies, computed (gas phase, 298.15 K, ±3 kJ/mol)**

| reaction | type | ΔH (kJ/mol) | ΔG (kJ/mol) |
| --- | --- | --- | --- |
| CC(=O)C(N)C(=O)OCC(F)(F)F + water, O ⇌ CC(O)(O)C(N)C(=O)OCC(F)(F)F | hydration of the carbonyl group | -40 | 13 |
| CC(=O)C(N)C(=O)OCC(F)(F)F + methanol, CO ⇌ COC(C)(O)C(N)C(=O)OCC(F)(F)F | addition of methanol to the carbonyl group | -58 | 2 |
| CC(=O)C(N)C(=O)OCC1CC1 + methylamine, CN ⇌ CN=C(C)C(N)C(=O)OCC1CC1 + water, O | imine formation with methylamine | -4 | 1 |
| CC(=O)C(N)C(=O)OCC1CC1 + chlorine, ClCl ⇌ NC(C(=O)CCl)C(=O)OCC1CC1 + hydrogen chloride, Cl | chlorination of a saturated carbon | -97 | -94 |
| CC(=O)C(N)C(=O)OCC=O + hydrogen cyanide, C#N ⇌ CC(=O)C(N)C(=O)OCC(O)C#N | addition of hydrogen cyanide to the carbonyl group | -68 | -21 |
| CC(=O)C(N)C(=O)OCC=O + methanol, CO ⇌ COC(C)(O)C(N)C(=O)OCC=O | addition of methanol to the carbonyl group | -40 | 15 |
| CC(=O)C(N)C(=O)OCCN + chlorine, ClCl ⇌ CC(=O)C(N)C(=O)OC(Cl)CN + hydrogen chloride, Cl | chlorination of a saturated carbon | -125 | -122 |
| CC(=O)C(N)C(=O)OCCN + chlorine, ClCl ⇌ CC(=O)C(N)C(=O)OCC(N)Cl + hydrogen chloride, Cl | chlorination of a saturated carbon | -140 | -137 |
| CC(=O)C(N)C(=O)OCF + methanol, CO ⇌ COC(C)(O)C(N)C(=O)OCF | addition of methanol to the carbonyl group | -52 | 9 |
| CC(=O)C(N)C(=O)OCF + methane, C ⇌ CC(N)C(=O)OCF + acetaldehyde, CC=O | exchange of groups with methane | 27 | 18 |
| CC(=O)C(N)C(=O)OCN + methanol, CO ⇌ COC(C)(O)C(N)C(=O)OCN | addition of methanol to the carbonyl group | -52 | 9 |
| CC(=O)C(N)C(=O)OCN + chlorine, ClCl ⇌ CC(=O)C(N)C(=O)OC(N)Cl + hydrogen chloride, Cl | chlorination of a saturated carbon | -125 | -120 |
| CC(=O)C(N)C(=O)OCN(C)C + chlorine, ClCl ⇌ CC(=O)C(N)C(=O)OC(Cl)N(C)C + hydrogen chloride, Cl | chlorination of a saturated carbon | -134 | -129 |
| CC(=O)C(N)C(=O)OCN(C)C + methane, C ⇌ CC(=O)C(C)N + CN(C)COC=O | exchange of groups with methane | 34 | 21 |
| CC(=O)C(N)C(=O)OCO ⇌ CC(=O)C(N)C(=O)OC=O + hydrogen, [H][H] | loss of hydrogen from the alcohol | 66 | 26 |
| CC(=O)C(N)C(=O)OCO + chlorine, ClCl ⇌ CC(=O)C(N)(Cl)C(=O)OCO + hydrogen chloride, Cl | chlorination of a saturated carbon | -116 | -115 |
| CC(=O)C(N)C(=O)OCS + methane, C ⇌ CC(=O)CN + CC(=O)OCS | exchange of groups with methane | 6 | -9 |
| CC(=O)C(N)C(=O)OCS + hydrogen, [H][H] ⇌ CC(O)C(N)C(=O)OCS | hydrogenation of the C=O bond | -69 | -28 |
| CC(=O)COC(=O)C(C)N + methylamine, CN ⇌ CN=C(C)COC(=O)C(C)N + water, O | imine formation with methylamine | -1 | 3 |
| CC(=O)COC(=O)C(C)N + chlorine, ClCl ⇌ CC(N)C(=O)OCC(=O)CCl + hydrogen chloride, Cl | chlorination of a saturated carbon | -103 | -99 |
| CC(=O)COC(=O)C(N)C#N + water, O ⇌ CC(=O)COC(=O)C(N)C(N)=O | addition of water to the C≡N bond | -106 | -54 |
| CC(=O)COC(=O)C(N)C#N + methanol, CO ⇌ COC(C)(O)COC(=O)C(N)C#N | addition of methanol to the carbonyl group | -40 | 18 |
| CC(=O)COC(=O)C(N)C(=O)O + methane, C ⇌ acetaldehyde, CC=O + CCOC(=O)C(N)C(=O)O | exchange of groups with methane | 29 | 20 |
| CC(=O)COC(=O)C(N)C(=O)O + methylamine, CN ⇌ CNC(=O)C(N)C(=O)OCC(C)=O + water, O | condensation of the acid with methylamine | -39 | -37 |